# Geometry, calculated (isolated molecules, Å, at the energy minimum)

## CS(=O)(=O)c1ccc(NN)cc1, C7H10N2O2S

22
CS(=O)(=O)c1ccc(NN)cc1
C -0.595 -0.019 0.854
H 0.488 1.536 1.859
C -3.026 1.265 1.189
H 0.468 -1.722 -1.866
O -1.513 0.623 3.188
C -0.596 -0.942 -0.183
H -1.430 -1.622 -0.288
H 3.476 0.275 -1.419
S -1.965 0.069 1.945
O -2.648 -1.192 1.911
N 2.630 -0.129 -1.784
C 1.562 -0.134 -0.903
C 1.555 0.788 0.156
C 0.478 -1.002 -1.061
H -3.896 1.348 1.837
H 2.727 -2.104 -2.089
H 2.306 -1.215 -3.404
C 0.486 0.846 1.028
H -2.502 2.215 1.129
H -3.314 0.909 0.204
N 2.909 -1.242 -2.593
H 2.400 1.450 0.289

Rotational constants (GHz): 2.363, 0.412, 0.382

## CS(=O)(=O)c1ccc(O)cc1C=O, C8H8O4S

21
CS(=O)(=O)c1ccc(O)cc1C=O
C 0.597 -0.025 -0.011
H -0.387 -2.385 -1.536
C -1.142 0.424 -1.843
H -2.154 1.939 0.007
O -1.432 2.527 2.531
C 1.048 0.209 1.286
H 0.709 1.267 3.129
S 1.555 -1.149 -0.991
O 2.737 -1.464 -0.248
H 1.125 -3.331 -1.630
H 0.403 -2.968 -0.034
C 0.362 1.070 2.126
C -0.566 0.608 -0.474
O -2.199 0.923 -2.159
C -1.255 1.463 0.381
H -0.562 -0.174 -2.554
C -0.796 1.697 1.670
O 1.659 -0.636 -2.325
H 1.950 -0.283 1.620
H -2.209 2.895 2.104
C 0.558 -2.608 -1.047

Rotational constants (GHz): 1.125, 0.552, 0.404

## CS(=O)(=O)c1ccc(OC(=O)c2ccnc3occc23)cn1, C14H10N2O5S

32
CS(=O)(=O)c1ccc(OC(=O)c2ccnc3occc23)cn1
H -3.502 0.262 4.143
C -1.542 -0.498 0.853
H 0.564 -1.250 -3.201
C -3.799 1.301 4.043
H -3.290 2.816 0.143
C 2.537 -1.830 -3.815
C -3.102 1.070 1.367
C 3.366 -1.031 -1.340
O -5.522 0.608 2.230
O -0.189 -0.250 -1.129
N -2.516 -0.089 1.659
C 2.010 -0.909 -1.646
O 5.475 -1.617 -1.925
H -1.450 2.014 -1.416
O 1.383 -0.045 0.482
H -4.612 1.544 4.723
H -1.055 -1.434 1.090
S -4.456 1.542 2.427
C 5.466 -1.128 -0.648
C 1.078 -0.362 -0.635
H 3.968 -0.348 0.725
C -1.762 1.443 -0.554
H 6.425 -1.107 -0.163
C 4.233 -0.757 -0.231
C -2.773 1.881 0.293
C 1.601 -1.321 -2.913
C -1.151 0.239 -0.261
H 2.221 -2.152 -4.797
N 3.844 -1.956 -3.551
C 4.188 -1.557 -2.350
O -4.677 2.942 2.211
H -2.960 1.976 4.188

Rotational constants (GHz): 0.964, 0.092, 0.087

## CS(=O)(=O)c1ccc(OC[C@]2(/C=N/O)CN2)c2ccccc12, C15H16N2O4S

38
CS(=O)(=O)c1ccc(OC[C@]2(/C=N/O)CN2)c2ccccc12
N 1.096 4.612 -1.508
H 0.157 -4.302 1.117
C -0.013 -3.782 -0.939
O 1.040 -4.092 3.222
C 0.419 -0.465 2.589
C 0.096 -1.444 -1.496
H -2.568 4.764 -4.213
C 0.343 0.238 0.295
C 0.465 2.515 -0.355
O 0.350 1.143 -0.710
C 0.302 -1.781 2.226
H -1.304 2.245 -2.497
C 1.731 3.572 -2.327
O 0.454 -2.246 4.771
N -1.203 4.221 -3.070
S 0.230 -2.953 3.545
H 0.603 5.262 -2.112
H 2.643 3.160 -1.918
H -0.085 -4.812 -1.259
H 1.689 3.676 -3.402
C -1.459 -3.476 3.538
H 0.491 -0.219 3.639
H -0.368 2.803 0.293
H 1.403 2.703 0.170
C 0.447 3.310 -1.627
H 0.104 -0.643 -2.219
C -0.785 3.197 -2.440
O -2.344 3.919 -3.817
C 0.453 0.561 1.625
H 0.558 1.584 1.950
C -0.023 -2.751 -1.896
C 0.106 -3.498 0.399
H -0.114 -2.989 -2.946
H -1.543 -4.221 4.326
C 0.213 -1.123 -0.124
H -1.699 -3.913 2.572
H -2.091 -2.618 3.749
C 0.207 -2.157 0.849

Rotational constants (GHz): 0.545, 0.116, 0.105

## CS(=O)(=O)c1ccc(OC[C@H]2OCC[C@H]3OC[C@@H]32)o1, C12H16O6S

35
CS(=O)(=O)c1ccc(OC[C@H]2OCC[C@H]3OC[C@@H]32)o1
C -1.145 -2.602 -0.475
H -0.724 -3.163 0.338
S -3.095 -1.898 -3.834
C -0.007 -0.626 1.286
H -2.443 -1.220 -5.948
H 1.127 3.184 2.327
H 0.843 -1.276 1.067
C 2.765 2.136 3.181
H -2.066 -4.123 -1.872
O -1.757 -0.862 -1.759
H 3.081 2.941 3.844
O 2.500 3.216 0.787
O -0.648 -0.234 0.072
C 1.727 1.263 3.919
H 2.182 0.749 4.761
O -4.082 -0.876 -3.692
H 2.359 0.745 1.009
H 3.633 1.546 2.889
C -1.135 -1.248 -0.632
C 0.471 0.646 1.940
H 0.581 3.001 -0.069
H -1.526 -0.368 -4.676
C 1.512 2.440 0.032
C -2.187 -2.020 -2.357
H -1.115 -2.066 -5.098
C 1.986 2.588 1.983
H 0.928 1.909 4.300
O 1.145 0.223 3.128
O -3.460 -3.242 -4.166
C 1.509 1.413 1.167
H -0.388 1.280 2.190
H -0.713 -1.156 1.927
C -1.907 -1.330 -5.008
H 1.889 2.135 -0.939
C -1.839 -3.103 -1.621

Rotational constants (GHz): 0.942, 0.126, 0.116

## CS(=O)(=O)c1ccc(S(=O)(=O)[C@H]2C[C@@H](NO)NCN2)cc1C(F)F, C12H17F2N3O5S2

41
CS(=O)(=O)c1ccc(S(=O)(=O)[C@H]2C[C@@H](NO)NCN2)cc1C(F)F
O 2.720 0.876 0.870
H -0.223 -2.014 0.167
H 1.408 2.630 -3.272
H -3.571 -2.325 1.232
C 2.014 1.733 -3.458
O -4.433 -1.089 2.931
H -2.714 -2.592 4.572
N 3.124 2.030 -4.350
C -2.925 -1.614 4.989
H 3.069 1.966 -1.580
H -0.587 1.174 -3.165
O 2.314 -1.364 -0.153
H 4.702 2.872 -3.725
H 2.714 2.359 -5.218
C 2.523 1.198 -2.124
C 0.104 0.747 2.116
C 1.307 0.729 -1.326
H -3.795 -1.650 5.643
C -1.911 -0.459 2.657
O -3.517 0.798 4.260
C -2.536 -2.600 1.398
C 0.382 -0.209 1.152
C 0.078 0.327 -3.338
S -3.365 -0.507 3.690
C -1.054 0.614 2.873
H 0.789 1.567 2.277
H -0.478 -0.439 -3.873
O 3.799 3.180 -3.824
H 1.754 -0.008 -4.442
H 3.191 0.353 -2.312
N 0.459 -0.212 -2.033
H 0.703 1.588 -1.016
H -2.069 -1.205 5.518
F -2.087 -3.291 0.324
C -0.469 -1.286 0.923
C -1.630 -1.422 1.673
H -1.312 1.344 3.627
F -2.494 -3.460 2.459
S 1.859 -0.047 0.192
N 1.178 0.783 -4.171
H 0.983 -1.074 -2.160

Rotational constants (GHz): 0.445, 0.092, 0.088